Calculated reaction enthalpies from bond strengths (isolated molecules, 298.15 K, bond dissociation enthalpies in kJ/mol, from a machine-learned potential, ±2 kJ/mol):

C[Si](C)(C)c1nnno1 + chlorine (ClCl) -> C[Si](C)(CCl)c1nnno1 + hydrogen chloride (Cl)
Broken: C-H in C[Si](C)(C)c1nnno1 426.3, Cl-Cl in chlorine (ClCl) 242.0
Formed: C-Cl in C[Si](C)(CCl)c1nnno1 340.6, H-Cl in hydrogen chloride (Cl) 431.1
ΔH = 668.3 - 771.7 = -103.4 kJ/mol

C[Si](C)(C)n1cnnc1 + hydrogen chloride (Cl) -> C[Si](C)(C)n1cnnc1Cl + hydrogen ([H][H])
Broken: C-H in C[Si](C)(C)n1cnnc1 492.0, Cl-H in hydrogen chloride (Cl) 431.1
Formed: C-Cl in C[Si](C)(C)n1cnnc1Cl 417.6, H-H in hydrogen ([H][H]) 435.4
ΔH = 923.1 - 853.0 = 70.1 kJ/mol